Calculated electron affinities of radicals (isolated molecules, 298.15 K, ±0.5 kcal/mol)

| radical | anion | electron affinity (kcal/mol) |
| --- | --- | --- |
| [CH2]C(=O)NCNS(=O)(=O)CCN | [CH2-]C(=O)NCNS(=O)(=O)CCN | 50.8 |
| CC(=O)[N]CNS(=O)(=O)CCN | CC(=O)[N-]CNS(=O)(=O)CCN | 80.4 |
| CC(=O)NC[N]S(=O)(=O)CCN | CC(=O)NC[N-]S(=O)(=O)CCN | 83.4 |
| CC(=O)NCNS(=O)(=O)[CH]CN | CC(=O)NCNS(=O)(=O)[CH-]CN | 57.5 |